# Calculated effects of one substituent (isolated molecules, 298.15 K, ±3 kJ/mol)

## Bond dissociation enthalpy

| substituent | molecule | product | bond dissociation enthalpy (kJ/mol) |
| --- | --- | --- | --- |
| vinyl | C=CCOc1ccccc1 | [CH2]C=C + [O]c1ccccc1 | 215.6 |
| ethynyl | C#CCOc1ccccc1 | C#C[CH2] + [O]c1ccccc1 | 219.3 |
| acetamido | CC(=O)NCOc1ccccc1 | [CH2]NC(C)=O + [O]c1ccccc1 | 265.4 |
| amino | NCOc1ccccc1 | [CH2]N + [O]c1ccccc1 | 272.0 |
| aminomethyl | NCCOc1ccccc1 | [CH2]CN + [O]c1ccccc1 | 286.0 |

## Deprotonation enthalpy

| substituent | molecule | product | deprotonation enthalpy (kJ/mol) |
| --- | --- | --- | --- |
| trifluoromethyl | CC(=O)NCC(=O)OC(=O)CC(F)(F)F | CC(=O)N[CH-]C(=O)OC(=O)CC(F)(F)F | 1404.6 |
| 4-pyridyl | CC(=O)NCC(=O)OC(=O)Cc1ccncc1 | CC(=O)N[CH-]C(=O)OC(=O)Cc1ccncc1 | 1422.6 |
| oxiranyl | CC(=O)NCC(=O)OC(=O)CC1CO1 | CC(=O)N[CH-]C(=O)OC(=O)CC1CO1 | 1433.7 |
| 4-chlorophenyl | CC(=O)NCC(=O)OC(=O)Cc1ccc(Cl)cc1 | CC(=O)N[CH-]C(=O)OC(=O)Cc1ccc(Cl)cc1 | 1434.9 |
| cyclopropyl | CC(=O)NCC(=O)OC(=O)CC1CC1 | CC(=O)N[CH-]C(=O)OC(=O)CC1CC1 | 1446.2 |

## Proton affinity

| substituent | molecule | product | proton affinity (kJ/mol) |
| --- | --- | --- | --- |
| methylthio | CSCC(=O)NCNC(C)=O | CSCC(=[OH+])NCNC(C)=O | 937.2 |
| 4-fluorophenyl | CC(=O)NCNC(=O)Cc1ccc(F)cc1 | CC(=O)NCNC(=[OH+])Cc1ccc(F)cc1 | 943.0 |
| methylsulfinyl | CC(=O)NCNC(=O)CS(C)=O | CC(=O)NCNC(=[OH+])CS(C)=O | 944.3 |
| vinyl | C=CCC(=O)NCNC(C)=O | C=CCC(=[OH+])NCNC(C)=O | 946.5 |
| phenyl | CC(=O)NCNC(=O)Cc1ccccc1 | CC(=O)NCNC(=[OH+])Cc1ccccc1 | 951.1 |